Computed reaction enthalpies from bond strengths (isolated molecules, 298.15 K, bond dissociation enthalpies in kJ/mol, ±2 kJ/mol)

NCCNCC(=O)O + O → O=C(O)O + CNCCN; broken C-C in NCCNCC(=O)O 357.7, O-H in O 496.4; formed C-O in O=C(O)O 465.2, C-H in CNCCN 383.2; ΔH 854.1 - 848.4 = 5.7 kJ/mol